**Reaction energies (calculated, gas phase, 298.15 K, ±3 kJ/mol)**

reaction                                                        type                                                            reaction enthalpy (kJ/mol)  Gibbs energy of reaction (kJ/mol)
NNc1c[nH]c([N+](=O)[O-])c1 + O -> NNc1cc[nH]c1 + O[N+](=O)[O-]  reverse of the nitration of the aromatic ring with nitric acid  130.4                       124.7